Computed bonds broken and formed (gas phase, 298.15 K, bond dissociation enthalpies in kJ/mol, ±3 kJ/mol):

CC=CBr + C (methane) → CC(C)=CBr + [H][H] (hydrogen); broken C-H in CC=CBr 443.7, C-H in C (methane) 438.0; formed C-C in CC(C)=CBr 407.9, H-H in [H][H] (hydrogen) 435.4; ΔH 881.7 - 843.3 = 38.4 kJ/mol

CC(=O)Nc1ccc2nc(N)[nH]c2c1 + F (hydrogen fluoride) → CC(=O)Nc1ccc2nc(F)[nH]c2c1 + N (ammonia); broken C-N in CC(=O)Nc1ccc2nc(N)[nH]c2c1 466.3, F-H in F (hydrogen fluoride) 570.3; formed C-F in CC(=O)Nc1ccc2nc(F)[nH]c2c1 543.3, N-H in N (ammonia) 448.6; ΔH 1036.6 - 991.9 = 44.7 kJ/mol

CC(=O)OCNc1cccc(C2CC2)c1 + O (water) → OC1CC1 (hydroxycyclopropane) + CC(=O)OCNc1ccccc1; broken C-C in CC(=O)OCNc1cccc(C2CC2)c1 466.7, O-H in O (water) 496.4; formed C-O in OC1CC1 (hydroxycyclopropane) 429.6, C-H in CC(=O)OCNc1ccccc1 470.2; ΔH 963.1 - 899.8 = 63.3 kJ/mol